Vibrations of CC(=O)CC[C@H](N)c1ccc(C(F)(F)F)cc1, C12H14F3NO, computed (isolated molecules, harmonic)

Frequencies (harmonic, cm-1): 6, 30, 40, 57, 60, 116, 132, 150, 156, 223, 246, 263, 290, 336, 354, 379, 405, 415, 431, 466, 479, 522, 556, 584, 594, 610, 643, 673, 744, 757, 777, 808, 842, 857, 868, 898, 931, 958, 982, 1002, 1009, 1033, 1037, 1071, 1090, 1122, 1136, 1175, 1176, 1195, 1202, 1205, 1221, 1226, 1274, 1334, 1338, 1358, 1366, 1376, 1391, 1402, 1417, 1449, 1465, 1472, 1484, 1486, 1557, 1628, 1655, 1669, 1771, 2977, 3033, 3042, 3056, 3087, 3103, 3113, 3163, 3173, 3198, 3210, 3212, 3495, 3586
Zero-point energy: 6.687 eV
Entropy at 298.15 K (vibrations below 60 cm^-1 counted as 60): 544.5 J/(mol K)
Rotational constants (GHz): 1.118, 0.192, 0.182